**Enthalpies of isomers, calculated (isolated molecules, 298.15 K)**

**C13H17F3N4O3S (±1 kcal/mol)**

isomer: enthalpy above the lowest of these (kcal/mol)
CN(C)[C@@H](O)c1cncnc1N(C(=O)[C@H]1COCSC1)C(F)(F)F: 0.0
CS[C@@H](C)Oc1cc(NC(=O)[C@H]2CCNC2)nnc1OC(F)(F)F: 1.2
CSc1cc(C[C@@]2(NC(C)=O)CO[C@H]2NN)ncc1OC(F)(F)F: 13.0

**C16H19N3O (±0.3 kcal/mol)**

C[C@@H]1CCCC[C@H]1NC(=O)c1ccc2ncncc2c1: 0.0
C[C@@H]1CCCC[C@@H]1NC(=O)c1ccc2ncncc2c1: 1.3

**C5H8F2O2S (±0.2 kcal/mol)**

C/C(=C\C(F)F)S(C)(=O)=O: 0.0
C/C(=C/C(F)F)S(C)(=O)=O: 0.6

**C13H16 (±0.2 kcal/mol)**

C[C@@H]1C[C@H]1/C=C\Cc1ccccc1: 0.0
C[C@@H]1C[C@@H]1/C=C/Cc1ccccc1: 0.0
C[C@@H]1C[C@H]1/C=C/Cc1ccccc1: 0.3
C[C@@H]1C[C@@H]1/C=C\Cc1ccccc1: 1.2

**C19H32S (±0.3 kcal/mol)**

C1CC[C@@H]2S[C@@H](CC3CC[C@@H]4CC[C@H]4CC3)CC[C@H]2C1: 0.0
C1CC[C@@H]2S[C@@H](CC3CC[C@H]4CC[C@@H]4CC3)CC[C@@H]2C1: 1.2
C1CC[C@@H]2S[C@@H](C[C@H]3CC[C@@H]4CC[C@@H]4CC3)CC[C@@H]2C1: 2.7
C1CC[C@@H]2S[C@@H](CC3CC[C@H]4CC[C@@H]4CC3)CC[C@H]2C1: 3.8

**C11H12N2O2 (±0.2 kcal/mol)**

O=[N+]([O-])c1ccc(/C=N/CC2CC2)cc1: 0.0
O=[N+]([O-])c1ccc(/C=N\CC2CC2)cc1: 6.4

**C11H12N2O3 (±0.7 kcal/mol)**

CO[C@@H]1C(=O)NC(=O)[C@H]1c1ccc(N)cc1: 0.0
CC(=O)O[C@@](O)(C#N)Cc1ccc(N)cc1: 5.5
COc1ccc([C@@H]2C(=O)N[C@H]2C(N)=O)cc1: 13.4
N#C[C@@](N)(COc1ccccc1)CC(=O)O: 13.4
COCN[C@@H](C(=O)O)c1ccc(C#N)cc1: 19.0
CC(=O)[C@@H]1CCc2cccnc2[C@H]1[N+](=O)[O-]: 66.6
O=C(N[C@@H](C1CC1)[N+](=O)[O-])c1ccccc1: 79.0
CC(=O)CC/N=C/c1ccc([N+](=O)[O-])cc1: 81.0

**C13H13F3O2 (±0.3 kcal/mol)**

FC(F)(F)O[C@@H]1C=CCC[C@H]1Oc1ccccc1: 0.0
FC(F)(F)O[C@@H]1C=CCC[C@@H]1Oc1ccccc1: 1.3